# Computed interaction energies (gas phase, molecules kept rigid in the shapes that they have in contact, zero with the same shapes far apart, ±0.004 eV)

## N#CCC1CC1 and Fc1ccccc1 (fluorobenzene), C···C

distance (Å)  interaction energy (eV)
2.98          -0.104
3.18          -0.194
3.38          -0.214
3.58          -0.203
3.78          -0.179
4.08          -0.140
4.38          -0.106
4.88          -0.066
5.38          -0.041
6.38          -0.018
7.38          -0.010
9.38          -0.003

## Nc1cc[nH]n1 and N (ammonia), H···N

distance (Å)  interaction energy (eV)
1.65          -0.133
1.85          -0.317
2.05          -0.358
2.25          -0.336
2.45          -0.290
2.75          -0.218
3.05          -0.158
3.55          -0.091
4.05          -0.053
5.05          -0.020
6.05          -0.008
8.05          -0.002

## C=C[C@@H]1C[C@@H]1S and CSC (dimethyl sulfide), S···S

distance (Å)  interaction energy (eV)
3.50          -0.114
3.70          -0.197
3.90          -0.217
4.10          -0.206
4.30          -0.183
4.60          -0.143
4.90          -0.108
5.40          -0.066
5.90          -0.040
6.90          -0.015
7.90          -0.006
9.90          -0.001

## CC=O (acetaldehyde) and CC(C)C (isobutane), C···C

distance (Å)  interaction energy (eV)
3.25          -0.034
3.45          -0.080
3.65          -0.090
3.85          -0.084
4.05          -0.073
4.35          -0.055
4.65          -0.039
5.15          -0.022
5.65          -0.013
6.65          -0.005
7.65          -0.002
9.65          -0.001